Interaction energies of dimethylamine, CNC and dimethyl sulfoxide, CS(C)=O, N···S, calculated (isolated molecules, molecules kept rigid in the shapes that they have in contact, zero with the same shapes far apart, from a machine-learned potential, ±0.1 kcal/mol)

distance (Å): energy (kcal/mol)
- 3.22: -3.8
- 3.42: -6.9
- 3.62: -7.6
- 3.82: -7.2
- 4.02: -6.4
- 4.32: -5.0
- 4.62: -3.8
- 5.12: -2.4
- 5.62: -1.5
- 6.62: -0.7
- 7.62: -0.4
- 9.62: -0.1